# Reaction enthalpies from bond strengths, calculated (isolated molecules, 298.15 K, bond dissociation enthalpies in kcal/mol, ±0.6 kcal/mol)

CCCOC(=O)COC + methane, C -> CCOC + CCCOC=O; broken C-C in CCCOC(=O)COC 87.3, C-H in methane, C 104.7; formed C-C in CCOC 87.2, C-H in CCCOC=O 98.8; ΔH 192.0 - 186.0 = 6.0 kcal/mol

CC(=O)CN(C)C(=O)CC(C)C + water, O -> CC(C)CC(=O)O + CNCC(C)=O; broken C-N in CC(=O)CN(C)C(=O)CC(C)C 91.5, O-H in water, O 118.6; formed C-O in CC(C)CC(=O)O 109.4, N-H in CNCC(C)=O 95.1; ΔH 210.1 - 204.5 = 5.6 kcal/mol

C#CCC(=O)OC(C)Cc1ccc(OC)cc1 + bromine, BrBr -> COc1ccc(CBr)cc1 + C#CCC(=O)OC(C)Br; broken C-C in C#CCC(=O)OC(C)Cc1ccc(OC)cc1 77.6, Br-Br in bromine, BrBr 46.0; formed C-Br in COc1ccc(CBr)cc1 58.5, C-Br in C#CCC(=O)OC(C)Br 68.7; ΔH 123.6 - 127.2 = -3.6 kcal/mol

CCC(=O)CCOC + hydrogen sulfide, S -> methanethiol, CS + CCC(=O)CCO; broken C-O in CCC(=O)CCOC 84.4, S-H in hydrogen sulfide, S 90.9; formed C-S in methanethiol, CS 74.4, O-H in CCC(=O)CCO 107.7; ΔH 175.3 - 182.1 = -6.8 kcal/mol

N#CC(N)(CC1CO1)c1ccc(Cl)cc1 + hydrogen, [H][H] -> N#CC(CC1CO1)c1ccc(Cl)cc1 + ammonia, N; broken C-N in N#CC(N)(CC1CO1)c1ccc(Cl)cc1 69.5, H-H in hydrogen, [H][H] 104.1; formed C-H in N#CC(CC1CO1)c1ccc(Cl)cc1 82.2, N-H in ammonia, N 107.2; ΔH 173.6 - 189.4 = -15.8 kcal/mol

FC(F)(F)c1ccc(C2C=CC2)cc1 + chloromethane, CCl -> CC1C=CC1 + FC(F)(F)c1ccc(Cl)cc1; broken C-C in FC(F)(F)c1ccc(C2C=CC2)cc1 95.2, C-Cl in chloromethane, CCl 83.6; formed C-C in CC1C=CC1 80.9, C-Cl in FC(F)(F)c1ccc(Cl)cc1 96.7; ΔH 178.8 - 177.6 = 1.2 kcal/mol

CC(C)(C)C(N)C(=O)NCC(F)(F)F + water, O -> ONCC(F)(F)F + CC(C)(C)C(N)C=O; broken N-C in CC(C)(C)C(N)C(=O)NCC(F)(F)F 98.3, O-H in water, O 118.6; formed N-O in ONCC(F)(F)F 62.8, C-H in CC(C)(C)C(N)C=O 88.3; ΔH 216.9 - 151.1 = 65.8 kcal/mol